Computed bond dissociation enthalpy by substituent (gas phase, 298.15 K, ±1.8 kJ/mol)

substituent	molecule	product	bond dissociation enthalpy (kJ/mol)
carboxy	C#CCC(O)CC(=O)O	C#CC[CH]O + [CH2]C(=O)O	359
methyl	C#CCC(O)CC	C#CC[CH]O + [CH2]C	365
isopropyl	C#CCC(O)CC(C)C	C#CC[CH]O + [CH2]C(C)C	367
acetoxy	C#CCC(O)COC(C)=O	C#CC[CH]O + [CH2]OC(C)=O	367
bromo	C#CCC(O)CBr	C#CC[CH]O + [CH2]Br	368
H	C#CCC(C)O	C#CC[CH]O + [CH3]	370
fluoro	C#CCC(O)CF	C#CC[CH]O + [CH2]F	374
hydroxymethyl	C#CCC(O)CCO	C#CC[CH]O + [CH2]CO	376